Reaction thermochemistry (computed, gas phase, 298.15 K, ±0.6 kcal/mol):

{"reaction": "C=CCCC(=NC)OC + water, O = CN=C(CCCCO)OC", "type": "addition of water to the C=C bond", "delta_h_kcal_per_mol": -8.2}
{"reaction": "C=CCCC(=NC)OC + 1,3-butadiene, C=CC=C = CN=C(CCC1CC=CCC1)OC", "type": "Diels-Alder reaction with 1,3-butadiene", "delta_h_kcal_per_mol": -40.0}
{"reaction": "CC#CCN=C(C)OC + methane, C = ethane, CC + CC#CCN=COC", "type": "exchange of groups with methane", "delta_h_kcal_per_mol": 7.7}
{"reaction": "CC#CCN=C(C)OC + methane, C = propyne, C#CC + CCN=C(C)OC", "type": "exchange of groups with methane", "delta_h_kcal_per_mol": 3.9}
{"reaction": "CCCN=C(C)OC + methane, C = propane, CCC + CN=C(C)OC", "type": "exchange of groups with methane", "delta_h_kcal_per_mol": 4.8}
{"reaction": "CCCN=C(C)OC + hydrogen, [H][H] = CCCNC(C)OC", "type": "hydrogenation of the C=N bond", "delta_h_kcal_per_mol": -12.2}
{"reaction": "CCN=C(C)OC + chlorine, ClCl = COC(C)=NC(C)Cl + hydrogen chloride, Cl", "type": "chlorination of a saturated carbon", "delta_h_kcal_per_mol": -33.0}
{"reaction": "CCN=C(C)OC + hydrogen, [H][H] = CCNC(C)OC", "type": "hydrogenation of the C=N bond", "delta_h_kcal_per_mol": -12.6}
{"reaction": "CCN=C(CC#N)OC + methane, C = acetonitrile, CC#N + CCN=C(C)OC", "type": "exchange of groups with methane", "delta_h_kcal_per_mol": -1.5}
{"reaction": "CCN=C(CC#N)OC + water, O = CCN=C(CC(N)=O)OC", "type": "addition of water to the C≡N bond", "delta_h_kcal_per_mol": -20.0}
{"reaction": "CN=C(CC(F)F)OC + methane, C = CC(F)F + CN=C(C)OC", "type": "exchange of groups with methane", "delta_h_kcal_per_mol": 0.1}
{"reaction": "CN=C(CC(F)F)OC + hydrogen, [H][H] = CNC(CC(F)F)OC", "type": "hydrogenation of the C=N bond", "delta_h_kcal_per_mol": -14.5}